Distorted molecules: calculated positions (Å), displacements from the relaxed shape (Å), forces (eV/Å, ±0.009) and work on the way back, half of force times distance (eV); atoms in the order of the SMILES, hydrogens last

## CCCCCC(C)=O

atom x y z dx dy dz Fx Fy Fz work
C1 -0.896 3.069 1.219 0.017 0.018 0.013 -1.157 -0.735 -0.687 0.021
C2 0.240 2.311 0.572 0.018 0.014 0.044 -1.306 -0.240 -2.522 0.069
C3 -0.012 0.807 0.484 -0.001 0.014 -0.021 0.520 -0.679 2.201 0.028
C4 1.125 0.007 -0.174 0.006 -0.026 0.001 -0.150 1.487 -0.317 0.020
C5 0.870 -1.467 -0.192 -0.010 -0.001 0.026 0.443 -0.126 -2.384 0.033
C6 -0.189 -1.905 -1.198 0.013 -0.014 -0.008 -1.065 1.731 -0.953 0.015
C7 -0.649 -3.335 -1.113 0.004 -0.010 -0.019 -0.518 0.513 1.173 0.015
O8 -0.681 -1.105 -2.011 -0.011 0.023 -0.004 0.904 -1.497 1.280 0.025
H9 -1.859 2.860 0.669 -0.003 -0.017 -0.018 0.942 0.224 0.459 0.007
H10 -0.745 4.143 1.197 -0.013 0.019 -0.022 0.065 0.039 0.309 0.003
H11 -1.039 2.666 2.214 -0.001 -0.054 -0.023 -0.089 0.389 0.437 0.015
H12 1.161 2.520 1.036 -0.003 0.010 -0.003 1.216 0.189 0.673 0.002
H13 0.309 2.665 -0.490 -0.031 0.012 0.007 0.229 -0.111 0.736 0.002
H14 -0.952 0.577 -0.001 -0.002 -0.007 0.010 -0.200 0.138 -0.178 0.001
H15 -0.104 0.425 1.569 0.021 -0.005 0.037 -0.020 0.378 -1.365 0.026
H16 1.234 0.392 -1.212 -0.006 -0.009 -0.017 0.058 -0.383 0.547 0.003
H17 2.058 0.234 0.360 0.004 0.004 0.007 -0.159 -0.145 -0.144 0.001
H18 1.773 -1.995 -0.527 -0.014 0.006 -0.008 -0.001 -0.032 0.219 0.001
H19 0.608 -1.858 0.737 -0.017 -0.002 -0.035 -0.373 -0.635 1.762 0.027
H20 0.203 -3.983 -1.122 -0.004 0.011 0.000 0.462 -0.519 -0.108 0.004
H21 -1.144 -3.484 -0.114 0.011 0.001 0.026 0.357 0.134 -0.940 0.010
H22 -1.338 -3.556 -1.910 -0.004 0.001 -0.002 -0.156 -0.122 -0.197 0.000

Sum of the work: 0.329 eV. Energy above the relaxed shape: 0.332 eV

## COC(C#N)(CC1CC1)OC

atom x y z dx dy dz Fx Fy Fz work
C1 -1.125 -1.119 -1.791 -0.004 0.013 -0.001 1.535 -1.679 -0.980 0.013
O2 -0.464 -1.460 -0.587 -0.008 -0.032 -0.018 0.172 0.584 0.296 0.013
C3 -0.548 -0.425 0.369 0.005 -0.008 -0.030 -0.699 -0.922 0.035 -0.001
C4 0.223 -0.922 1.510 -0.015 0.018 -0.042 2.115 -1.288 2.668 0.083
N5 0.841 -1.309 2.439 0.026 -0.006 -0.045 -1.469 0.920 -2.075 -0.025
C6 -0.009 0.893 -0.079 -0.015 -0.034 -0.023 0.007 1.839 -0.286 0.028
C7 1.410 0.822 -0.572 -0.005 -0.019 -0.002 -0.351 0.211 -0.837 0.000
C8 2.526 1.003 0.356 -0.037 0.009 -0.031 2.749 -1.436 2.358 0.094
C9 2.286 2.087 -0.603 0.034 -0.001 -0.007 -1.339 0.842 -0.162 0.023
O10 -1.866 -0.221 0.782 0.004 -0.043 -0.009 0.445 1.814 -0.479 0.036
C11 -2.530 -1.293 1.322 0.022 0.018 0.002 -1.782 -1.937 -0.366 0.037
H12 -2.098 -0.794 -1.612 0.038 -0.014 -0.001 -1.649 0.716 0.303 0.036
H13 -1.168 -2.080 -2.337 -0.017 -0.017 0.008 -0.003 0.666 0.088 0.005
H14 -0.561 -0.392 -2.381 0.014 -0.005 -0.011 -0.079 -0.034 0.083 0.001
H15 -0.054 1.590 0.774 -0.009 -0.018 -0.021 0.008 -0.347 -0.125 -0.004
H16 -0.686 1.364 -0.825 -0.011 0.048 -0.011 0.323 -0.582 0.284 0.017
H17 1.549 0.143 -1.402 -0.018 -0.003 -0.018 0.155 -0.072 0.054 0.002
H18 3.481 0.379 0.242 0.037 -0.014 0.023 -1.611 0.898 -0.041 0.037
H19 2.344 1.170 1.450 0.020 0.005 0.024 -0.111 -0.083 -1.267 0.017
H20 2.956 2.219 -1.445 0.034 -0.012 -0.016 -0.162 0.022 0.178 0.004
H21 1.775 2.994 -0.219 -0.029 0.002 -0.007 0.608 -0.636 -0.408 0.008
H22 -2.556 -2.137 0.585 0.021 -0.012 -0.012 -0.140 0.551 0.586 0.008
H23 -2.089 -1.688 2.229 -0.013 -0.031 -0.008 0.241 0.150 0.302 0.005
H24 -3.583 -0.976 1.535 -0.022 0.001 0.000 1.033 -0.201 -0.210 0.011

Sum of the work: 0.449 eV. Energy above the relaxed shape: 0.450 eV

## C[S@@](=O)[C@H](CBr)CC=O

atom x y z dx dy dz Fx Fy Fz work
C1 -1.625 -0.619 -1.865 -0.011 -0.058 -0.116 0.160 4.241 8.333 0.607
S2 0.098 -0.784 -1.256 0.000 0.000 0.000 -0.200 -0.371 -0.654 0.000
O3 0.936 -0.033 -2.226 0.000 0.000 0.000 0.177 0.082 0.025 0.000
C4 0.031 0.245 0.269 0.000 0.000 0.000 -0.330 0.126 -0.112 0.000
C5 0.198 1.694 -0.133 0.000 0.000 0.000 -0.042 0.002 0.019 0.000
Br6 -0.104 2.861 1.398 0.000 0.000 0.000 0.009 0.007 -0.003 0.000
C7 1.122 -0.249 1.199 0.000 0.000 0.000 0.010 -0.063 -0.047 0.000
C8 0.774 -1.558 1.852 0.000 0.000 0.000 0.009 -0.029 -0.010 0.000
O9 -0.287 -2.116 1.709 0.000 0.000 0.000 -0.014 0.000 0.004 0.000
H10 -1.848 0.497 -1.835 0.000 0.000 0.000 0.213 -1.409 -0.561 0.000
H11 -1.714 -1.042 -2.719 0.000 0.000 0.000 -0.587 -2.786 -5.604 0.000
H12 -2.253 -1.053 -1.018 0.000 0.000 0.000 0.596 0.174 -1.371 0.000
H13 -0.946 0.072 0.721 0.000 0.000 0.000 -0.005 0.012 0.013 0.000
H14 -0.524 2.003 -0.881 0.000 0.000 0.000 0.008 -0.003 -0.005 0.000
H15 1.197 1.903 -0.497 0.000 0.000 0.000 0.015 0.001 -0.009 0.000
H16 1.305 0.476 1.998 0.000 0.000 0.000 -0.025 0.016 -0.023 0.000
H17 2.074 -0.361 0.670 0.000 0.000 0.000 0.001 -0.007 -0.002 0.000
H18 1.554 -1.994 2.498 0.000 0.000 0.000 0.005 0.006 0.004 0.000

Sum of the work: 0.607 eV. Energy above the relaxed shape: 0.550 eV

## CN(C)CC(=O)CON=O

atom x y z dx dy dz Fx Fy Fz work
C1 1.187 1.249 1.048 0.023 -0.064 -0.046 -2.865 3.991 0.540 0.173
N2 0.032 0.757 0.289 -0.071 0.082 -0.049 3.709 -3.493 1.583 0.314
C3 -1.087 1.599 0.320 -0.058 0.026 0.141 7.551 -4.081 -20.433 1.713
C4 -0.213 -0.591 0.886 0.100 -0.023 -0.079 -1.634 2.714 5.227 0.319
C5 -1.117 -1.293 0.045 -0.025 0.112 0.070 2.607 -4.442 -4.815 0.450
O6 -2.155 -1.874 0.159 0.044 -0.038 -0.039 -1.290 0.864 1.521 0.074
C7 -0.357 -1.623 -1.322 0.074 0.046 0.047 -4.433 -4.733 -0.617 0.287
O8 0.956 -1.825 -1.320 -0.026 -0.085 -0.074 2.906 1.961 -0.005 0.121
N9 1.566 -0.510 -1.915 -0.008 0.107 0.012 4.279 -1.961 1.220 0.115
O10 2.765 -0.585 -1.769 0.042 -0.005 -0.033 -3.884 0.767 -0.700 0.072
H11 1.999 0.613 1.050 -0.027 -0.037 -0.097 1.383 -1.544 0.202 0.000
H12 0.777 1.556 2.084 -0.078 -0.013 -0.034 1.171 -0.720 -0.941 0.025
H13 1.518 2.217 0.600 0.051 -0.011 0.012 -0.169 -0.620 0.188 0.000
H14 -0.606 2.425 -0.490 0.104 -0.040 -0.135 -2.126 -1.132 2.535 0.259
H15 -1.774 1.027 -0.335 0.040 -0.063 0.066 -0.530 0.863 0.612 0.018
H16 -1.409 1.866 1.044 0.049 -0.008 -0.101 -6.850 6.075 16.076 1.004
H17 -0.887 -0.464 1.813 0.045 -0.044 -0.046 0.811 0.348 -0.424 -0.020
H18 0.664 -1.076 1.419 0.084 0.055 0.175 -0.815 0.165 -1.856 0.192
H19 -0.812 -2.727 -1.858 -0.009 -0.115 -0.098 0.670 3.099 1.928 0.276
H20 -0.665 -0.908 -1.993 0.027 -0.047 0.063 -0.491 1.882 -1.842 0.109

Sum of the work: 5.500 eV. Energy above the relaxed shape: 5.069 eV

## CC(=O)[C@@H]1C[C@H]1/C=C\[SiH3]

atom x y z dx dy dz Fx Fy Fz work
C1 -2.294 1.985 1.286 0.005 0.022 0.024 -1.598 -1.124 -0.483 0.022
C2 -1.913 0.575 0.750 0.012 -0.016 -0.022 -0.762 -0.228 2.144 0.026
O3 -2.236 -0.469 1.333 0.000 -0.051 -0.037 0.352 1.568 -0.753 0.026
C4 -1.116 0.540 -0.474 0.020 0.010 0.014 -0.699 -0.063 -0.177 0.009
C5 -1.314 -0.767 -1.255 -0.044 -0.058 0.074 4.953 5.542 -5.266 0.465
C6 -0.045 -0.468 -0.569 -0.020 0.051 -0.042 1.187 -2.292 2.582 0.125
C7 1.247 -0.154 -1.227 0.020 0.016 -0.014 -5.252 1.444 -1.904 0.028
C8 2.404 -0.435 -0.813 -0.060 0.043 -0.021 6.302 -1.837 2.155 0.251
Si9 2.905 -1.411 0.788 0.000 -0.033 0.014 -2.340 0.649 -1.147 0.019
H10 -1.429 2.552 1.461 -0.034 0.005 0.024 1.384 0.757 -0.052 0.022
H11 -2.843 1.980 2.244 0.032 0.093 0.066 0.100 -0.453 -0.648 0.041
H12 -2.901 2.510 0.512 -0.024 0.026 0.014 0.423 -0.345 0.533 0.006
H13 -0.892 1.467 -0.952 0.044 0.002 0.037 -0.316 0.382 -0.472 0.015
H14 -1.980 -1.398 -0.954 -0.006 0.046 0.015 -3.602 -3.661 1.849 0.060
H15 -1.136 -0.557 -2.377 0.064 0.029 0.022 -0.994 -0.749 1.735 0.024
H16 0.049 -1.055 0.372 0.008 0.053 -0.005 0.119 0.511 -0.628 -0.016
H17 1.124 0.436 -2.127 0.021 0.061 0.019 0.002 0.074 -0.313 0.001
H18 3.308 -0.122 -1.410 0.025 0.039 0.020 -1.136 -0.206 0.506 0.013
H19 2.914 -2.857 0.596 0.022 -0.014 0.020 0.012 -0.261 -0.051 -0.001
H20 2.015 -1.005 1.890 0.050 0.043 0.027 -0.300 -0.260 0.005 0.013
H21 4.118 -0.929 1.231 -0.149 0.052 0.053 2.163 0.553 0.388 0.136

Sum of the work: 1.283 eV. Energy above the relaxed shape: 1.233 eV